Enthalpies of isomers, calculated (isolated molecules, 298.15 K, from a machine-learned potential, ±0.2 kcal/mol)

C7H15OPSi:

| isomer | enthalpy above the lowest of these (kcal/mol) |
| --- | --- |
| C=C([SiH3])CO/C=C/P(C)C | 0.0 |
| C=C([SiH3])CO/C=C\P(C)C | 2.4 |

C7H11FS:

| isomer | enthalpy above the lowest of these (kcal/mol) |
| --- | --- |
| FC[C@@H]1C=CCC[C@H]1S | 0.0 |
| FC[C@@H]1C=CCC[C@@H]1S | 0.5 |